**Tautomers, computed (isolated molecules, 298.15 K, machine-learned potential, ±1.3 kJ/mol)**

| tautomer A | tautomer B | ΔH (A to B) (kJ/mol) | ΔG (A to B) (kJ/mol) |
| --- | --- | --- | --- |
| O=NCC1CC1 | ON=CC1CC1 | -69.4 | -67.5 |
| O=NCC1CCC1 | ON=CC1CCC1 | -63.7 | -62.2 |